Molecules relaxed and distorted, calculated positions (Å). Atoms in the order of the SMILES, hydrogens last

**c1csc([C@@H]2CC[C@H]([C@H]3CO3)C2)c1**

Relaxed:
atom x y z
C1 3.057 -2.419 1.696
C2 2.176 -3.339 1.208
S3 0.757 -2.594 0.601
C4 1.331 -1.015 0.996
C5 0.524 0.209 0.711
C6 -0.816 0.304 1.456
C7 -1.628 1.358 0.681
C8 -0.907 1.538 -0.681
C9 -1.884 1.604 -1.822
C10 -1.664 0.956 -3.113
O11 -2.556 0.385 -2.149
C12 0.095 0.386 -0.747
C13 2.569 -1.087 1.571
H14 4.012 -2.678 2.123
H15 2.281 -4.410 1.173
H16 1.143 1.066 0.993
H17 -1.312 -0.667 1.407
H18 -0.683 0.549 2.508
H19 -2.651 1.018 0.524
H20 -1.676 2.302 1.221
H21 -0.355 2.482 -0.673
H22 -2.550 2.463 -1.806
H23 -2.145 1.349 -4.000
H24 -0.754 0.393 -3.274
H25 -0.412 -0.522 -1.086
H26 0.936 0.580 -1.411
H27 3.111 -0.210 1.893

5.009 eV higher:
atom x y z
C1 3.067 -2.542 1.765
C2 2.205 -3.331 1.285
S3 0.746 -2.590 0.579
C4 1.374 -0.992 0.935
C5 0.512 0.216 0.839
C6 -0.864 0.385 1.375
C7 -1.680 1.316 0.694
C8 -0.957 1.482 -0.654
C9 -1.982 1.538 -1.891
C10 -1.715 0.985 -3.061
O11 -2.488 0.149 -2.252
C12 0.118 0.350 -0.717
C13 2.522 -1.213 1.484
H14 3.955 -2.726 2.092
H15 2.223 -4.347 1.157
H16 1.168 0.966 1.009
H17 -1.345 -0.622 1.385
H18 -0.691 0.636 2.468
H19 -2.633 1.204 0.585
H20 -1.709 2.372 1.131
H21 -0.309 2.453 -0.782
H22 -2.547 2.424 -1.813
H23 -2.072 1.394 -4.037
H24 -0.903 0.257 -3.338
H25 -0.376 -0.528 -1.149
H26 0.912 0.495 -1.420
H27 3.105 -0.047 1.838

**CC(=O)O[C@@H](C)COc1ccccc1**

9.159 eV higher:
atom x y z
C1 -0.022 2.604 3.230
C2 0.263 1.339 2.889
O3 1.631 0.846 3.024
O4 -0.526 0.468 2.329
C5 -0.163 -0.926 1.889
C6 -1.436 -1.712 1.882
C7 0.506 -0.975 0.720
O8 -0.461 -0.306 -0.349
C9 -0.077 -0.155 -1.722
C10 1.244 -0.551 -2.147
C11 1.550 -0.421 -3.418
C12 0.636 -0.039 -4.491
C13 -0.775 0.314 -3.807
C14 -0.998 0.162 -2.567
H15 -0.467 3.059 2.404
H16 0.871 3.103 3.457
H17 -0.870 2.469 4.042
H18 0.464 -1.176 2.546
H19 -1.909 -1.698 2.883
H20 -1.447 -2.752 1.542
H21 -2.181 -1.193 1.220
H22 0.801 -1.770 0.496
H23 1.287 -0.172 0.664
H24 1.930 -0.875 -1.299
H25 2.498 -0.771 -3.817
H26 0.893 0.135 -5.307
H27 -1.295 0.634 -4.598
H28 -2.103 0.537 -2.125

Relaxed:
atom x y z
C1 -0.048 2.597 3.266
C2 0.439 1.235 2.876
O3 1.571 0.838 2.991
O4 -0.566 0.493 2.374
C5 -0.222 -0.842 1.956
C6 -1.506 -1.638 1.962
C7 0.459 -0.811 0.604
O8 -0.476 -0.361 -0.357
C9 -0.049 -0.275 -1.646
C10 1.232 -0.610 -2.073
C11 1.555 -0.492 -3.425
C12 0.619 -0.046 -4.344
C13 -0.662 0.290 -3.905
C14 -0.996 0.178 -2.567
H15 -0.477 3.093 2.398
H16 0.781 3.175 3.658
H17 -0.831 2.506 4.015
H18 0.497 -1.247 2.670
H19 -1.928 -1.660 2.963
H20 -1.308 -2.661 1.643
H21 -2.227 -1.195 1.279
H22 0.799 -1.823 0.361
H23 1.325 -0.149 0.640
H24 1.979 -0.959 -1.377
H25 2.551 -0.754 -3.750
H26 0.878 0.041 -5.390
H27 -1.402 0.640 -4.610
H28 -1.984 0.435 -2.209

**CCc1ccc(OC)cc1**

Relaxed:
atom x y z
C1 -2.398 1.216 -2.061
C2 -2.473 0.712 -0.622
C3 -1.116 0.384 -0.063
C4 -0.347 1.355 0.584
C5 0.923 1.071 1.059
C6 1.460 -0.205 0.894
O7 2.711 -0.393 1.397
C8 3.266 -1.685 1.254
C9 0.713 -1.190 0.254
C10 -0.564 -0.882 -0.215
H11 -3.389 1.448 -2.450
H12 -1.786 2.117 -2.122
H13 -1.944 0.465 -2.706
H14 -3.105 -0.176 -0.580
H15 -2.951 1.468 0.004
H16 -0.751 2.350 0.721
H17 1.514 1.823 1.564
H18 3.365 -1.960 0.202
H19 4.249 -1.642 1.710
H20 2.659 -2.434 1.766
H21 1.101 -2.187 0.120
H22 -1.139 -1.656 -0.708

6.065 eV higher:
atom x y z
C1 -2.345 1.199 -1.985
C2 -2.551 0.618 -0.701
C3 -0.981 0.351 -0.176
C4 -0.186 1.349 0.576
C5 0.943 1.088 0.917
C6 1.508 -0.213 0.764
O7 2.860 -0.387 1.294
C8 3.204 -1.746 1.215
C9 0.749 -1.186 0.384
C10 -0.432 -0.920 -0.074
H11 -3.223 1.515 -2.467
H12 -1.810 2.120 -2.114
H13 -1.941 0.376 -2.612
H14 -3.150 -0.106 -0.557
H15 -2.999 1.489 -0.079
H16 -0.720 2.363 0.802
H17 1.521 1.939 1.580
H18 3.320 -1.931 0.237
H19 4.229 -1.522 1.608
H20 2.768 -2.358 1.700
H21 1.227 -2.276 0.164
H22 -1.168 -1.644 -0.770